**Geometry and vibrations (computed, gas phase, Å, at the energy minimum)**

**C#Cc1nccc([N+](=O)[O-])n1, C6H3N3O2**

14
C6H3N3O2
O 1.987 -1.686 -2.227
N 0.613 -0.198 0.572
N 1.919 -1.331 -1.057
H -0.116 -0.600 -2.681
N -1.474 0.838 0.053
C -0.489 0.494 0.891
H -0.825 1.548 4.422
C -0.621 0.903 2.259
C -0.238 -0.278 -1.661
O 2.740 -1.549 -0.193
C -0.730 1.246 3.409
H -2.131 0.724 -1.890
C 0.698 -0.558 -0.686
C -1.335 0.447 -1.212

Vibrational wavenumbers, cm⁻¹: 25, 122, 125, 158, 252, 324, 385, 444, 469, 524, 579, 589, 668, 681, 696, 770, 804, 811, 878, 922, 1004, 1013, 1094, 1197, 1230, 1296, 1375, 1410, 1457, 1584, 1613, 1651, 2185, 3196, 3258, 3462
Zero-point energy: 54.7 kcal/mol
Entropy at 298.15 K (vibrations below 60 cm^-1 counted as 60): 391.5 J/(mol K)
Rotational constants (GHz): 2.314, 0.803, 0.596

**C[Si](C)(C)C1=C[C@H]1[C@H]1CO1, C8H14OSi**

24
C8H14OSi
H 2.092 1.413 0.739
H 0.309 1.889 -1.784
C -2.287 -0.404 0.244
H -2.096 0.079 1.203
H -2.444 -1.468 0.423
H 2.799 -1.520 -0.527
Si -0.849 -0.117 -0.901
C 0.649 -0.854 -0.098
H 1.669 -0.343 3.264
H -0.257 -0.814 -3.203
H -3.208 0.008 -0.171
C 1.878 -1.281 -0.026
H -1.418 2.190 -1.574
C -1.119 -0.950 -2.548
C 1.919 1.251 1.796
H -0.349 2.176 -0.165
H -1.280 -2.021 -2.424
C 1.197 -1.188 1.292
H -1.992 -0.535 -3.054
H 2.486 1.876 2.474
H 0.849 -2.097 1.775
O 0.546 1.061 2.154
C 1.452 -0.060 2.240
C -0.545 1.708 -1.130

Vibrational wavenumbers, cm⁻¹: 12, 53, 75, 101, 143, 156, 171, 183, 196, 207, 210, 257, 310, 365, 462, 517, 630, 652, 682, 706, 710, 726, 773, 778, 796, 842, 862, 869, 871, 906, 943, 994, 1032, 1033, 1111, 1158, 1174, 1190, 1283, 1288, 1289, 1294, 1379, 1436, 1456, 1461, 1463, 1468, 1471, 1481, 1530, 1739, 3027, 3028, 3029, 3098, 3107, 3109, 3111, 3113, 3116, 3120, 3123, 3138, 3200, 3267
Zero-point energy: 123.6 kcal/mol
Entropy at 298.15 K (vibrations below 60 cm^-1 counted as 60): 475.6 J/(mol K)
Rotational constants (GHz): 1.767, 0.798, 0.720

**O=C1OC[C@H](c2cccs2)[C@H]1c1ccco1, C12H10O3S**

26
C12H10O3S
C -1.216 0.334 -0.208
H 4.149 0.153 1.634
H -0.433 -1.302 0.924
C -0.331 -1.882 -2.856
H -0.303 -2.925 -3.106
C 0.819 0.330 1.349
S 1.062 1.990 1.752
O -3.600 0.023 -0.688
C 3.126 0.495 1.611
C -2.694 0.069 0.085
H -0.155 1.385 -2.818
H -1.583 -0.644 2.933
H 0.371 -0.697 -4.533
H 3.386 2.618 2.125
O -2.856 -0.106 1.421
C -1.604 0.054 2.102
C -0.532 -0.222 1.049
C 2.759 1.783 1.868
H 2.083 -1.386 1.070
O -0.784 -1.583 -1.607
C 2.012 -0.336 1.312
C -0.283 0.333 -2.635
H -1.094 1.421 -0.244
C -0.009 -0.753 -3.529
C -0.752 -0.226 -1.493
H -1.537 1.074 2.483

Vibrational wavenumbers, cm⁻¹: 19, 38, 41, 72, 104, 123, 171, 219, 264, 287, 334, 398, 452, 508, 557, 587, 604, 608, 639, 689, 701, 710, 739, 749, 779, 818, 821, 845, 872, 879, 897, 909, 918, 938, 967, 1031, 1060, 1073, 1085, 1098, 1101, 1114, 1156, 1185, 1195, 1225, 1234, 1239, 1272, 1285, 1308, 1336, 1360, 1390, 1421, 1425, 1488, 1528, 1553, 1585, 1655, 1857, 3048, 3051, 3071, 3141, 3210, 3228, 3257, 3260, 3270, 3294
Zero-point energy: 123.4 kcal/mol
Entropy at 298.15 K (vibrations below 60 cm^-1 counted as 60): 487.0 J/(mol K)
Rotational constants (GHz): 0.692, 0.392, 0.290

**CCc1ccc2c(B(O)O)nc(OC)cc2c1, C12H14BNO3**

31
C12H14BNO3
C 0.901 2.087 -1.195
H 2.930 2.716 1.402
C -0.168 -0.889 1.516
H 2.559 0.614 3.947
C 0.208 0.132 0.596
H -1.687 -4.466 0.172
C -0.466 0.202 -0.656
C -2.887 -2.740 -0.370
C -1.833 -1.716 -0.056
H 1.992 4.507 -0.816
H 2.397 4.610 -2.548
H 0.334 -0.945 2.469
H 3.201 3.407 -1.508
C -1.153 -1.777 1.194
H -3.477 -2.403 -1.224
O 2.985 2.233 2.237
C -1.488 -0.742 -0.953
H -0.578 1.303 -2.522
H -1.995 -0.674 -1.907
C 1.214 1.089 0.866
N 1.539 2.038 -0.024
C -0.098 1.206 -1.559
C -2.281 -4.110 -0.670
H -3.060 -4.844 -0.871
B 2.083 1.222 2.184
C 2.273 3.942 -1.703
H -1.436 -2.546 1.903
O 1.952 0.375 3.242
O 1.238 3.045 -2.086
H -3.570 -2.821 0.478
H -1.627 -4.055 -1.539

Vibrational wavenumbers, cm⁻¹: 43, 55, 64, 72, 120, 140, 150, 170, 208, 224, 228, 286, 294, 307, 327, 356, 398, 452, 472, 483, 500, 545, 594, 600, 635, 665, 698, 714, 730, 735, 783, 795, 800, 846, 860, 904, 906, 959, 996, 1000, 1008, 1038, 1081, 1082, 1089, 1097, 1165, 1184, 1184, 1204, 1218, 1268, 1280, 1301, 1320, 1347, 1358, 1403, 1414, 1422, 1448, 1467, 1479, 1491, 1495, 1498, 1505, 1514, 1515, 1537, 1597, 1633, 1680, 3038, 3040, 3047, 3084, 3120, 3121, 3122, 3163, 3166, 3172, 3203, 3231, 3730, 3850
Zero-point energy: 156.6 kcal/mol
Entropy at 298.15 K (vibrations below 60 cm^-1 counted as 60): 527.8 J/(mol K)
Rotational constants (GHz): 0.724, 0.300, 0.217

**O/C(=C/Oc1ccccc1)Cc1ccco1, C13H12O3**

28
C13H12O3
H 0.017 1.525 -2.227
C -3.126 -3.251 -0.239
C 1.460 1.661 0.046
H -3.738 -3.893 -0.844
H 1.511 3.311 1.400
C 4.164 1.340 0.600
C -1.782 -2.178 1.180
H 4.077 -0.312 -0.763
C -2.184 0.188 0.137
O -3.155 -1.924 -0.560
H -3.172 0.656 0.181
C -2.309 -3.462 0.816
C -2.324 -1.281 0.322
C -0.434 1.286 -1.274
C 3.438 2.358 1.215
C 2.168 0.635 -0.569
H -1.585 0.589 0.950
O -2.156 0.133 -2.315
C 3.524 0.485 -0.286
H -2.105 -4.409 1.282
O 0.121 1.875 -0.157
H 5.216 1.215 0.814
C 2.089 2.524 0.940
H -1.091 -1.952 1.971
H 1.667 -0.042 -1.244
H -2.681 -0.649 -2.115
H 3.925 3.029 1.908
C -1.535 0.543 -1.168

Vibrational wavenumbers, cm⁻¹: 14, 35, 39, 67, 102, 124, 172, 262, 296, 315, 322, 358, 420, 427, 446, 511, 531, 594, 605, 608, 629, 643, 704, 742, 768, 779, 822, 825, 839, 851, 870, 881, 900, 910, 930, 957, 981, 998, 1016, 1030, 1043, 1096, 1097, 1137, 1167, 1171, 1184, 1188, 1238, 1255, 1274, 1292, 1306, 1327, 1331, 1353, 1415, 1419, 1468, 1491, 1529, 1555, 1639, 1650, 1652, 1772, 3035, 3140, 3184, 3187, 3192, 3204, 3210, 3214, 3261, 3271, 3296, 3790
Zero-point energy: 139.2 kcal/mol
Entropy at 298.15 K (vibrations below 60 cm^-1 counted as 60): 493.2 J/(mol K)
Rotational constants (GHz): 1.067, 0.258, 0.233

**CC(=O)NCOC(=S)CS(C)(=O)=O, C6H11NO4S2**

24
C6H11NO4S2
O -1.269 0.049 0.965
H -2.172 2.145 -0.167
C 2.384 -1.814 -0.058
H -1.411 -1.888 1.450
C 0.917 -1.848 0.256
C -0.787 -1.062 1.766
C -1.112 2.176 0.085
H -0.802 3.195 0.296
H -0.917 -0.819 2.815
S -0.190 1.720 -1.398
O -0.257 2.859 -2.264
H 2.615 -0.821 -0.445
H -0.578 0.191 -3.061
O 0.072 -2.265 -0.512
C -0.781 1.260 1.222
C -1.106 0.408 -2.135
S 0.100 1.707 2.515
H 1.259 -0.798 1.985
H 2.993 -1.999 0.825
O 1.081 1.203 -0.977
H -1.099 -0.460 -1.482
N 0.573 -1.345 1.493
H -2.111 0.760 -2.350
H 2.600 -2.552 -0.824

Vibrational wavenumbers, cm⁻¹: 52, 58, 76, 95, 101, 111, 117, 189, 206, 206, 235, 281, 339, 354, 356, 399, 452, 482, 498, 554, 600, 602, 616, 711, 716, 760, 781, 867, 883, 962, 990, 1001, 1003, 1066, 1108, 1117, 1168, 1181, 1224, 1251, 1282, 1325, 1340, 1363, 1378, 1404, 1441, 1450, 1461, 1465, 1480, 1484, 1494, 1534, 1766, 3054, 3060, 3082, 3121, 3132, 3163, 3166, 3172, 3184, 3199, 3624
Zero-point energy: 114.9 kcal/mol
Entropy at 298.15 K (vibrations below 60 cm^-1 counted as 60): 505.7 J/(mol K)
Rotational constants (GHz): 0.771, 0.574, 0.421